Bonds broken and formed, computed (isolated molecules, 298.15 K, bond dissociation enthalpies in kJ/mol, ±2 kJ/mol)

CC(CCc1ccccc1)CC(F)(F)F + S -> CC(S)CCc1ccccc1 + CC(F)(F)F: ΔH 1 kJ/mol
  broken: C-C in CC(CCc1ccccc1)CC(F)(F)F 379, S-H in S 380
  formed: C-S in CC(S)CCc1ccccc1 314, C-H in CC(F)(F)F 444

N#Cc1nc(C(=O)O)c[nH]1 + O -> O=C(O)c1c[nH]c(O)n1 + C#N: ΔH 25 kJ/mol
  broken: C-C in N#Cc1nc(C(=O)O)c[nH]1 559, O-H in O 496
  formed: C-O in O=C(O)c1c[nH]c(O)n1 502, C-H in C#N 528

CSC1CCCCC1C#N + C -> CSC1CCCCC1C + C#N: ΔH 41 kJ/mol
  broken: C-C in CSC1CCCCC1C#N 500, C-H in C 438
  formed: C-C in CSC1CCCCC1C 369, C-H in C#N 528